## Conformers, computed (isolated molecules, atoms numbered as in the SMILES, hydrogens last, ±0.1 kcal/mol)

### CCN1CNC[C@@]1(F)NS(=O)(=O)[C@H]1CCCCCNC1

| conformer | shape | ΔE (kcal/mol) |
| --- | --- | --- |
| 1 | C1-C2-N3-C4 -70°; C6-C7-N9-S10 -57°; C7-N9-S10-O11 24°; N9-S10-C13-C14 168° | 0.00 |
| 2 | C1-C2-N3-C4 -72°; C6-C7-N9-S10 -57°; C7-N9-S10-O11 1°; N9-S10-C13-C14 59° | 2.61 |
| 3 | C1-C2-N3-C4 -71°; C6-C7-N9-S10 -68°; C7-N9-S10-O11 -108°; N9-S10-C13-C14 168° | 4.01 |
| 4 | C1-C2-N3-C4 65°; C6-C7-N9-S10 62°; C7-N9-S10-O11 137°; N9-S10-C13-C14 178° | 4.37 |
| 5 | C1-C2-N3-C4 57°; C6-C7-N9-S10 70°; C7-N9-S10-O11 -30°; N9-S10-C13-C14 -66° | 5.88 |

### FC(F)(F)CCCl

| conformer | shape | ΔE (kcal/mol) |
| --- | --- | --- |
| 1 | F1-C2-C5-C6 60°; C2-C5-C6-Cl7 -179° | 0.00 |
| 2 | F1-C2-C5-C6 -55°; C2-C5-C6-Cl7 -76° | 1.39 |

### CC(=O)NC1=CCC[C@@H]1N

| conformer | shape | ΔE (kcal/mol) |
| --- | --- | --- |
| 1 | C1-C2-N4-C5 174°; C2-N4-C5-C6 1°; C8-C9-N10-H21 -43° | 0.00 |
| 2 | C1-C2-N4-C5 -5°; C2-N4-C5-C6 -8°; C8-C9-N10-H21 -41° | 2.70 |
| 3 | C1-C2-N4-C5 -179°; C2-N4-C5-C6 174°; C8-C9-N10-H21 -67°; hydrogen bond N10-H···O3 2.23 Å | 3.25 |
| 4 | C1-C2-N4-C5 -7°; C2-N4-C5-C6 -19°; C8-C9-N10-H21 68° | 4.53 |

### CS[C@@H](Cl)COC(=O)c1nnc[nH]1

| conformer | shape | ΔE (kcal/mol) |
| --- | --- | --- |
| 1 | C1-S2-C3-Cl4 -73°; S2-C3-C5-O6 41°; C3-C5-O6-C7 68°; C5-O6-C7-O8 2°; O6-C7-C9-N10 0° | 0.00 |
| 2 | C1-S2-C3-Cl4 -52°; S2-C3-C5-O6 -60°; C3-C5-O6-C7 -174°; C5-O6-C7-O8 2°; O6-C7-C9-N10 4° | 0.91 |
| 3 | C1-S2-C3-Cl4 65°; S2-C3-C5-O6 172°; C3-C5-O6-C7 113°; C5-O6-C7-O8 5°; O6-C7-C9-N10 0° | 1.12 |
| 4 | C1-S2-C3-Cl4 63°; S2-C3-C5-O6 169°; C3-C5-O6-C7 171°; C5-O6-C7-O8 -1°; O6-C7-C9-N10 -2° | 1.36 |
| 5 | C1-S2-C3-Cl4 -63°; S2-C3-C5-O6 169°; C3-C5-O6-C7 168°; C5-O6-C7-O8 0°; O6-C7-C9-N10 -2° | 1.50 |